Computed isomers (isolated molecules, 298.15 K):

C14H16O (±0.011 eV)

isomer	relative enthalpy (eV)
C#CC[C@@H]1CC[C@@H](Oc2ccccc2)C1	0.000
C#CC[C@@H]1CC[C@H](Oc2ccccc2)C1	0.006

C9H13N3O2 (±0.03 eV)

isomer	relative enthalpy (eV)
CCc1cc(OC)nc(NC(C)=O)n1	0.000
CO[C@@H](N)C(=O)NCc1ccncc1	0.981
Oc1cc(CC[C@@H]2CNCO2)cnn1	2.114
CN(C)CNc1cccc([N+](=O)[O-])c1	3.945

C11H15NO2 (±0.01 eV)

isomer	relative enthalpy (eV)
C#C[C@@H]1CCC[C@@H]2CCC[C@@]21[N+](=O)[O-]	0.000
C#C[C@@H]1CCC[C@H]2CCC[C@]21[N+](=O)[O-]	0.071
C#C[C@@H]1CCC[C@H]2CCC[C@@]21[N+](=O)[O-]	0.102
C#C[C@@H]1CCC[C@@H]2CCC[C@]21[N+](=O)[O-]	0.175

C6H5N3O4 (±0.02 eV)

isomer	relative enthalpy (eV)
CC(=O)Oc1nccc([N+](=O)[O-])n1	0.000
CC(=O)Oc1cnc([N+](=O)[O-])cn1	0.261
Nc1ccc([N+](=O)[O-])cc1[N+](=O)[O-]	2.363
O=[N+]([O-])Nc1ccc([N+](=O)[O-])cc1	3.214

C8H15NO3 (±0.01 eV)

isomer	relative enthalpy (eV)
CO[C@@H]1CCN[C@@](C=O)(CO)C1	0.000
CO[C@@H]1CCN[C@](C=O)(CO)C1	0.074

C14H25Cl (±0.03 eV)

isomer	relative enthalpy (eV)
CC(C)(C)[C@@H]1CCC[C@@H]2C[C@@H](Cl)CC[C@@H]21	0.000
CC(C)(C)[C@@]12CCCC[C@@H]1CC[C@@H](Cl)C2	0.404